**Effects of one substituent, calculated (isolated molecules, 298.15 K, from a machine-learned potential, ±3 kJ/mol)**

Bond dissociation enthalpy

substituent: molecule; product; bond dissociation enthalpy (kJ/mol)
- cyano: CC(=O)Nc1cccc(C(=O)OCC#N)c1; CC(=O)Nc1cccc([C]=O)c1 + N#CC[O]; 422
- chloro: CC(=O)Nc1cccc(C(=O)OCCl)c1; CC(=O)Nc1cccc([C]=O)c1 + [O]CCl; 404
- bromo: CC(=O)Nc1cccc(C(=O)OCBr)c1; CC(=O)Nc1cccc([C]=O)c1 + [O]CBr; 401
- vinyl: C=CCOC(=O)c1cccc(NC(C)=O)c1; C=CC[O] + CC(=O)Nc1cccc([C]=O)c1; 421
- acetoxy: CC(=O)Nc1cccc(C(=O)OCOC(C)=O)c1; CC(=O)Nc1cccc([C]=O)c1 + CC(=O)OC[O]; 407

substituent: molecule; product; bond dissociation enthalpy (kJ/mol)
- cyclopropyl: O=C(NC(O)C1CC1)c1ccccc1; O=C(NC(O)C1CC1)c1cc[c]cc1 + [H]; 472
- nitro: O=C(NC(O)[N+](=O)[O-])c1ccccc1; O=C(NC(O)[N+](=O)[O-])c1cc[c]cc1 + [H]; 473
- acetamido: CC(=O)NC(O)NC(=O)c1ccccc1; CC(=O)NC(O)NC(=O)c1cc[c]cc1 + [H]; 473
- carbamoyl: NC(=O)C(O)NC(=O)c1ccccc1; NC(=O)C(O)NC(=O)c1cc[c]cc1 + [H]; 473
- cyano: N#CC(O)NC(=O)c1ccccc1; N#CC(O)NC(=O)c1cc[c]cc1 + [H]; 473

Hydrolysis of the C(=O)-N bond with O

substituent: molecule; product; reaction enthalpy (kJ/mol)
- 2-furyl: CN(Cc1ccc(F)cc1)C(=O)Cc1ccco1; CNCc1ccc(F)cc1 + O=C(O)Cc1ccco1; 33
- allyl: C=CCCC(=O)N(C)Cc1ccc(F)cc1; C=CCCC(=O)O + CNCc1ccc(F)cc1; 26
- methylthio: CSCC(=O)N(C)Cc1ccc(F)cc1; CNCc1ccc(F)cc1 + CSCC(=O)O; 34
- silyl: CN(Cc1ccc(F)cc1)C(=O)C[SiH3]; CNCc1ccc(F)cc1 + O=C(O)C[SiH3]; 30
- fluoro: CN(Cc1ccc(F)cc1)C(=O)CF; CNCc1ccc(F)cc1 + O=C(O)CF; 32